**Bonds broken and formed, computed (gas phase, 298.15 K, bond dissociation enthalpies in kcal/mol, ±0.5 kcal/mol)**

CSC(C)CCC1CC1 + Br → CBr + CC(S)CCC1CC1: ΔH 2.9 kcal/mol
  broken: C-S in CSC(C)CCC1CC1 73.3, Br-H in Br 87.2
  formed: C-Br in CBr 70.2, S-H in CC(S)CCC1CC1 87.4

CSC(C)CCCl + Br → ClCBr + CSC(C)C: ΔH 10.1 kcal/mol
  broken: C-C in CSC(C)CCCl 88.0, Br-H in Br 87.2
  formed: C-Br in ClCBr 64.6, C-H in CSC(C)C 100.5